## Heats of reaction (computed, gas phase, 298.15 K, from a machine-learned potential, ±0.7 kcal/mol)

reaction	reaction enthalpy (kcal/mol)	Gibbs energy of reaction (kcal/mol)
COC(=O)c1ccc(OC)o1 + nitric acid, O[N+](=O)[O-] = COC(=O)c1oc(OC)cc1[N+](=O)[O-] + water, O	-20.6	-19.4
COC(=O)c1ccc(OC)o1 + chlorine, ClCl = COC(=O)c1ccc(OCCl)o1 + hydrogen chloride, Cl	-28.4	-27.6
COC(=O)c1ccc(OC)o1 + methane, C = methyl formate, COC=O + COc1ccc(C)o1	7.5	5.3
COC(=O)c1ccc(OC)o1 + chlorine, ClCl = COc1ccc(C(=O)OCCl)o1 + hydrogen chloride, Cl	-28.2	-27.4
CC(C)c1ccnc(C(N)=O)n1 + chlorine, ClCl = CC(C)c1nc(C(N)=O)ncc1Cl + hydrogen chloride, Cl	-27.3	-26.7
CC(C)c1ccnc(C(N)=O)n1 + nitric acid, O[N+](=O)[O-] = CC(C)c1nc(C(N)=O)ncc1[N+](=O)[O-] + water, O	-23.3	-21.8
CC(C)c1ccnc(C(N)=O)n1 + water, O = CC(C)c1ccnc(C(=O)O)n1 + ammonia, N	3.5	3.9
COC1(C)CCCS1 + chlorine, ClCl = COC1(C)SCCC1Cl + hydrogen chloride, Cl	-29.5	-28.7
COC1(C)CCCS1 + chlorine, ClCl = COC1(C)CCC(Cl)S1 + hydrogen chloride, Cl	-30.1	-29.4
COC1(C)CCCS1 + hydrogen peroxide, OO = COC1(C)CCCS1=O + water, O	-49.9	-48.7